Distorted molecules: calculated positions (Å), relaxed positions (Å), forces (eV/Å, ±0.009) and work on the way back, half of force times distance (eV); atoms in the order of the SMILES, hydrogens last

# CO/C(CO)=N/CC=O

atom	x (Å)	y (Å)	z (Å)	x0 (Å)	y0 (Å)	z0 (Å)	Fx (eV/Å)	Fy (eV/Å)	Fz (eV/Å)	work (eV)
C1	-0.41	1.45	-2.10	-0.32	1.53	-2.28	3.83	2.88	-6.71	0.89
O2	0.63	0.59	-1.79	0.63	0.59	-1.79	-0.61	-0.71	1.40	0.00
C3	0.29	-0.07	-0.67	0.29	-0.07	-0.67	0.67	-0.94	0.71	0.00
C4	1.37	-1.08	-0.35	1.37	-1.08	-0.35	-0.05	-0.05	0.07	0.00
O5	1.54	-1.34	1.02	1.54	-1.34	1.02	0.02	0.02	0.02	0.00
N6	-0.80	0.20	-0.08	-0.80	0.20	-0.08	0.14	-0.11	0.04	0.00
C7	-1.21	-0.51	1.10	-1.21	-0.51	1.10	-0.01	-0.02	0.00	0.00
C8	-0.70	0.08	2.38	-0.70	0.08	2.38	0.03	0.06	0.04	0.00
O9	0.30	0.77	2.48	0.30	0.77	2.48	-0.04	-0.03	-0.02	0.00
H10	0.12	1.96	-3.17	0.12	1.96	-3.17	-1.63	-1.06	2.63	0.00
H11	-0.50	2.30	-1.53	-0.50	2.30	-1.53	-0.46	1.21	1.87	0.00
H12	-1.26	1.04	-2.50	-1.26	1.04	-2.50	-1.92	-1.23	0.01	0.00
H13	2.30	-0.72	-0.82	2.30	-0.72	-0.82	0.01	0.01	0.00	0.00
H14	1.11	-2.02	-0.82	1.11	-2.02	-0.82	0.01	0.01	0.00	0.00
H15	1.62	-0.50	1.48	1.62	-0.50	1.48	0.00	-0.03	-0.01	0.00
H16	-0.92	-1.57	1.13	-0.92	-1.57	1.13	0.01	-0.01	-0.01	0.00
H17	-2.30	-0.49	1.15	-2.30	-0.49	1.15	0.00	0.01	0.00	0.00
H18	-1.29	-0.16	3.28	-1.29	-0.16	3.28	0.01	-0.01	-0.02	0.00

Sum of the work: 0.89 eV. Energy above the relaxed shape: 1.06 eV

# COCCC(=O)/C=C/CCO

atom	x (Å)	y (Å)	z (Å)	x0 (Å)	y0 (Å)	z0 (Å)	Fx (eV/Å)	Fy (eV/Å)	Fz (eV/Å)	work (eV)
C1	-1.65	-2.66	3.94	-1.68	-2.65	3.95	-2.52	2.51	-0.85	0.05
O2	-1.58	-2.39	2.54	-1.59	-2.38	2.57	-0.07	-0.43	0.96	0.01
C3	-0.61	-1.43	2.28	-0.59	-1.41	2.30	0.43	1.16	-0.75	0.01
C4	-0.56	-1.17	0.76	-0.58	-1.18	0.80	-1.37	-0.34	2.18	0.06
C5	0.42	-0.16	0.38	0.44	-0.15	0.38	0.85	0.72	-1.20	0.01
O6	1.12	0.41	1.20	1.16	0.41	1.19	-0.07	0.04	-0.39	0.00
C7	0.48	0.12	-1.13	0.50	0.14	-1.07	2.17	1.67	3.60	0.15
C8	1.35	1.03	-1.56	1.35	1.05	-1.56	0.05	0.28	0.35	0.00
C9	1.45	1.45	-2.97	1.44	1.44	-3.00	-2.13	-1.31	-0.84	0.03
C10	0.79	2.78	-3.21	0.81	2.81	-3.23	1.48	1.73	-0.82	0.05
O11	-0.57	2.80	-2.99	-0.58	2.81	-2.97	-0.99	-0.50	1.19	0.01
H12	-2.48	-3.33	4.04	-2.46	-3.39	4.08	-0.23	-0.57	0.24	0.02
H13	-0.77	-3.04	4.34	-0.73	-3.04	4.33	1.89	-0.89	0.58	0.03
H14	-1.94	-1.72	4.52	-1.94	-1.74	4.51	0.47	-1.04	-0.76	0.01
H15	0.37	-1.75	2.61	0.38	-1.77	2.64	0.29	-0.22	0.15	0.01
H16	-0.81	-0.49	2.84	-0.81	-0.48	2.83	-0.06	-0.35	-0.32	0.00
H17	-1.55	-0.83	0.45	-1.56	-0.86	0.46	0.06	-0.18	-0.22	0.00
H18	-0.35	-2.11	0.30	-0.37	-2.11	0.28	0.08	-0.55	-0.65	0.01
H19	-0.15	-0.41	-1.71	-0.16	-0.41	-1.73	-1.76	-1.48	-1.95	0.03
H20	1.98	1.58	-0.83	1.99	1.57	-0.86	-0.44	-0.49	-0.37	0.01
H21	2.44	1.48	-3.28	2.49	1.48	-3.31	1.92	0.27	-0.54	0.06
H22	0.94	0.69	-3.64	0.93	0.71	-3.63	0.40	0.68	0.73	0.01
H23	0.94	3.11	-4.28	0.92	3.10	-4.27	-0.16	-0.49	0.93	0.01
H24	1.31	3.56	-2.60	1.32	3.56	-2.61	-0.34	-0.51	-0.30	0.00
H25	-0.72	2.50	-2.06	-0.71	2.50	-2.07	0.05	0.30	-0.94	0.00

Sum of the work: 0.57 eV. Energy above the relaxed shape: 0.56 eV